Electron affinities of radicals (calculated, gas phase, 298.15 K, ±0.02 eV)

| radical | anion | electron affinity (eV) |
| --- | --- | --- |
| [CH2]C(=O)Oc1nc(C)co1 | [CH2-]C(=O)Oc1nc(C)co1 | 2.409 |
| [CH2]C(=O)Oc1nc(CO)co1 | [CH2-]C(=O)Oc1nc(CO)co1 | 2.609 |
| CC(=O)Oc1nc(C[O])co1 | CC(=O)Oc1nc(C[O-])co1 | 2.345 |
| [CH2]C(=O)Oc1nc(Cc2ccccc2)co1 | [CH2-]C(=O)Oc1nc(Cc2ccccc2)co1 | 2.507 |